Electron affinities of radicals, calculated (isolated molecules, 298.15 K, ±0.02 eV)

{"radical": "O=C[CH]Nc1cccc(Br)c1", "anion": "O=C[CH-]Nc1cccc(Br)c1", "electron_affinity_ev": 1.791}
{"radical": "O=C(O)c1cccc([N]CCc2ccccc2)c1", "anion": "O=C(O)c1cccc([N-]CCc2ccccc2)c1", "electron_affinity_ev": 2.069}
{"radical": "O=C(O)c1cccc([N]CO)c1", "anion": "O=C(O)c1cccc([N-]CO)c1", "electron_affinity_ev": 2.220}
{"radical": "O=C(O)c1cccc([N]CS)c1", "anion": "O=C(O)c1cccc([N-]CS)c1", "electron_affinity_ev": 2.316}
{"radical": "O=CC[N]c1cccc(Br)c1", "anion": "O=CC[N-]c1cccc(Br)c1", "electron_affinity_ev": 2.396}
{"radical": "O=C(O)c1cccc([N]CC(F)(F)F)c1", "anion": "O=C(O)c1cccc([N-]CC(F)(F)F)c1", "electron_affinity_ev": 2.422}
{"radical": "O=C(O)c1cccc(NC[S])c1", "anion": "O=C(O)c1cccc(NC[S-])c1", "electron_affinity_ev": 2.623}
{"radical": "[O]CNc1cccc(C(=O)O)c1", "anion": "O=C(O)c1cccc(NC[O-])c1", "electron_affinity_ev": 2.625}
{"radical": "[O]C(=O)c1cccc(NCCc2ccccc2)c1", "anion": "O=C([O-])c1cccc(NCCc2ccccc2)c1", "electron_affinity_ev": 3.584}
{"radical": "[O]C(=O)c1cccc(NCS)c1", "anion": "O=C([O-])c1cccc(NCS)c1", "electron_affinity_ev": 3.686}
{"radical": "[O]C(=O)c1cccc(NCO)c1", "anion": "O=C([O-])c1cccc(NCO)c1", "electron_affinity_ev": 3.695}
{"radical": "[O]C(=O)c1cccc(NCC(F)(F)F)c1", "anion": "O=C([O-])c1cccc(NCC(F)(F)F)c1", "electron_affinity_ev": 3.725}
{"radical": "[O]C(=O)c1cccc(NCBr)c1", "anion": "O=C([O-])c1cccc(NCBr)c1", "electron_affinity_ev": 3.763}